Electron affinities of radicals (calculated, gas phase, 298.15 K, from a machine-learned potential, ±2 kJ/mol)

| radical | anion | electron affinity (kJ/mol) |
| --- | --- | --- |
| [CH2]C(=O)N1CCC(N(C)C)C1 | [CH2-]C(=O)N1CCC(N(C)C)C1 | 150 |
| [CH2]C(=O)N1CCC(N)C1 | [CH2-]C(=O)N1CCC(N)C1 | 151 |
| CC(=O)N1CCC([NH])C1 | CC(=O)N1CCC([NH-])C1 | 133 |
| [CH2]C(=O)N1CCC(O)C1 | [CH2-]C(=O)N1CCC(O)C1 | 169 |
| CC(=O)N1CCC([O])C1 | CC(=O)N1CCC([O-])C1 | 238 |